## Conformers (computed, gas phase, atoms numbered as in the SMILES, hydrogens last, ±0.004 eV)

### N#CCOC(=O)/C=C\CCl

conformer	shape	relative energy (eV)
1	C2-C3-O4-C5 -78°; C3-O4-C5-O6 0°; O4-C5-C7-C8 172°; C7-C8-C9-Cl10 -131°	0.000
2	C2-C3-O4-C5 79°; C3-O4-C5-O6 1°; O4-C5-C7-C8 172°; C7-C8-C9-Cl10 -144°	0.006
3	C2-C3-O4-C5 -179°; C3-O4-C5-O6 0°; O4-C5-C7-C8 -170°; C7-C8-C9-Cl10 132°	0.006

### CC(=O)N[C@H](O)N1CCCOC1

conformer	shape	relative energy (eV)
1	C1-C2-N4-C5 176°; C2-N4-C5-O6 -57°; N4-C5-O6-H18 56°; N4-C5-N7-C8 -80°; C5 on N7 axial; hydrogen bond N4-H···O11 2.10 Å; hydrogen bond O6-H···O3 2.05 Å	0.000
2	C1-C2-N4-C5 -172°; C2-N4-C5-O6 -56°; N4-C5-O6-H18 55°; N4-C5-N7-C8 -161°; C5 on N7 equatorial; hydrogen bond O6-H···O3 1.97 Å	0.038
3	C1-C2-N4-C5 -172°; C2-N4-C5-O6 -56°; N4-C5-O6-H18 55°; N4-C5-N7-C8 73°; C5 on N7 equatorial; hydrogen bond O6-H···O3 1.96 Å	0.047
4	C1-C2-N4-C5 174°; C2-N4-C5-O6 -60°; N4-C5-O6-H18 64°; N4-C5-N7-C8 159°; C5 on N7 axial; hydrogen bond O6-H···O3 2.17 Å	0.073
5	C1-C2-N4-C5 179°; C2-N4-C5-O6 -98°; N4-C5-O6-H18 179°; N4-C5-N7-C8 -75°; C5 on N7 axial; hydrogen bond N4-H···O11 2.23 Å	0.093

### CC(=O)Nc1nccc([C@H]2CO2)n1

conformer	shape	relative energy (eV)
1	C1-C2-N4-C5 1°; C2-N4-C5-N6 -1°; C8-C9-C10-C11 -54°	0.000
2	C1-C2-N4-C5 -1°; C2-N4-C5-N6 179°; C8-C9-C10-C11 -55°	0.004
3	C1-C2-N4-C5 -178°; C2-N4-C5-N6 173°; C8-C9-C10-C11 -55°	0.148

### CN(C)[C@H]1CC[C@H](/C=N/O)C1

conformer	shape	relative energy (eV)
1	C1-N2-C4-C5 56°; C6-C7-C8-N9 118°; C8-N9-O10-H25 180°	0.000
2	C1-N2-C4-C5 -178°; C6-C7-C8-N9 -120°; C8-N9-O10-H25 180°	0.046
3	C1-N2-C4-C5 60°; C6-C7-C8-N9 -1°; C8-N9-O10-H25 -179°	0.048
4	C1-N2-C4-C5 71°; C6-C7-C8-N9 123°; C8-N9-O10-H25 179°	0.054
5	C1-N2-C4-C5 58°; C6-C7-C8-N9 125°; C8-N9-O10-H25 180°	0.060